Conformers (computed, isolated molecules, atoms numbered as in the SMILES, hydrogens last, ±0.1 kcal/mol)

COc1c[nH]c(OC(C)=O)n1:

conformer,shape,relative energy (kcal/mol)
1,C1-O2-C3-C4 180°; N5-C6-O7-C8 -1°; C6-O7-C8-C9 180°; hydrogen bond N5-H···O10 2.04 Å,0.00
2,C1-O2-C3-C4 1°; N5-C6-O7-C8 -1°; C6-O7-C8-C9 180°; hydrogen bond N5-H···O10 2.04 Å,0.68
3,C1-O2-C3-C4 174°; N5-C6-O7-C8 -91°; C6-O7-C8-C9 -172°,2.56

19
COc1c[nH]c(OC(C)=O)n1 conformer 1, 0.00 kcal/mol
C -0.4658 3.1639 1.8709
O 0.8290 2.6414 1.5998
C 0.8428 1.4858 0.9119
C 1.9627 0.8005 0.5307
N 1.4718 -0.3097 -0.1440
C 0.1335 -0.2080 -0.1177
O -0.7473 -1.0951 -0.6666
C -0.3222 -2.1998 -1.3285
C -1.4984 -2.9859 -1.8116
O 0.8345 -2.4877 -1.4929
N -0.3018 0.8538 0.5063
H -1.0461 2.4697 2.4761
H -1.0067 3.3605 0.9470
H -0.2981 4.0880 2.4137
H 3.0100 0.9831 0.6674
H 1.9726 -1.0580 -0.5889
H -1.1489 -3.8741 -2.3243
H -2.1270 -3.2570 -0.9665
H -2.0945 -2.3714 -2.4826

19
COc1c[nH]c(OC(C)=O)n1 conformer 2, 0.68 kcal/mol
C 0.7736 -2.1716 -3.2387
O 0.8674 -2.2931 -1.8329
C 0.4414 -1.2032 -1.1727
C -0.0704 -0.0253 -1.6509
N -0.3322 0.7224 -0.5077
C 0.0345 -0.0465 0.5328
O -0.0540 0.3035 1.8486
C -0.5288 1.5144 2.2329
C -0.5119 1.6156 3.7242
O -0.9049 2.3678 1.4725
N 0.5048 -1.2126 0.1927
H -0.2620 -2.0098 -3.5456
H 1.3899 -1.3441 -3.5973
H 1.1363 -3.1047 -3.6549
H -0.2653 0.3503 -2.6359
H -0.7080 1.6498 -0.4230
H -1.1210 0.8207 4.1485
H 0.5049 1.4813 4.0865
H -0.8943 2.5849 4.0208

19
COc1c[nH]c(OC(C)=O)n1 conformer 3, 2.56 kcal/mol
C -0.1578 1.2407 3.2453
O 0.9406 0.4024 2.9058
C 0.8865 -0.1290 1.6716
C 1.8748 -0.8686 1.0822
N 1.3473 -1.2100 -0.1556
C 0.1262 -0.6570 -0.2213
O -0.6807 -0.8331 -1.3068
C -0.5537 0.1185 -2.2973
C -1.6134 -0.0807 -3.3317
O 0.2984 0.9545 -2.2846
N -0.2058 0.0011 0.8550
H -0.2232 2.0869 2.5632
H 0.0412 1.5856 4.2542
H -1.0942 0.6875 3.2124
H 2.8477 -1.1753 1.4114
H 1.8018 -1.7221 -0.8880
H -1.6081 -1.1126 -3.6742
H -1.4423 0.5978 -4.1589
H -2.5854 0.1132 -2.8828

COc1c[nH]c([N+](=O)[O-])n1:

conformer,shape,relative energy (kcal/mol)
1,C1-O2-C3-C4 179°; N5-C6-N7-O8 180°,0.00
2,C1-O2-C3-C4 0°; N5-C6-N7-O8 180°,2.00

15
COc1c[nH]c([N+](=O)[O-])n1 conformer 1, 0.00 kcal/mol
C 2.1274 1.6348 0.4143
O 1.9141 0.2625 0.7447
C 0.7226 -0.2236 0.3816
C 0.3037 -1.5255 0.5846
N -0.9601 -1.5628 0.0568
C -1.2161 -0.3315 -0.4134
N -2.4765 -0.0508 -1.0356
O -2.6789 1.0732 -1.4498
O -3.2620 -0.9984 -1.0967
N -0.2293 0.5157 -0.2404
H 1.4023 2.2682 0.9210
H 2.0426 1.7878 -0.6595
H 3.1320 1.8604 0.7526
H 0.7804 -2.3752 1.0328
H -1.6024 -2.3348 0.0069

15
COc1c[nH]c([N+](=O)[O-])n1 conformer 2, 2.00 kcal/mol
C -1.9698 1.9877 0.1372
O -0.5594 1.9261 0.0114
C -0.0705 0.6808 -0.0078
C -0.7327 -0.5311 0.0712
N 0.2677 -1.4719 0.0030
C 1.4180 -0.7876 -0.1084
N 2.6635 -1.5030 -0.2049
O 3.6895 -0.8647 -0.3111
O 2.5711 -2.7308 -0.1710
N 1.2721 0.5100 -0.1199
H -2.2943 1.5274 1.0724
H -2.4551 1.4884 -0.7035
H -2.2314 3.0392 0.1379
H -1.7675 -0.7965 0.1669
H 0.1989 -2.4742 0.0267

COc1nc(Br)c[nH]1:

conformer,shape,relative energy (kcal/mol)
1,C1-O2-C3-N4 0°,0.00
2,C1-O2-C3-N4 -179°,5.99

13
COc1nc(Br)c[nH]1 conformer 1, 0.00 kcal/mol
C -1.6748 1.5538 -0.5894
O -0.2492 1.4362 -0.5608
C 0.1833 0.2622 -0.1061
N -0.5374 -0.7509 0.2963
C 0.3999 -1.6926 0.6561
Br -0.1105 -3.3608 1.3109
C 1.6707 -1.2485 0.4709
N 1.5144 0.0369 -0.0299
H -2.0812 1.4387 0.4124
H -2.1017 0.7925 -1.2375
H -1.8749 2.5463 -0.9754
H 2.6284 -1.7009 0.6395
H 2.2332 0.6871 -0.2872

13
COc1nc(Br)c[nH]1 conformer 2, 5.99 kcal/mol
C -1.7773 1.2734 -0.5982
O -1.5738 -0.1249 -0.4860
C -0.3553 -0.5102 -0.0954
N -0.0179 -1.7634 0.0369
C 1.2885 -1.7130 0.4489
Br 2.2565 -3.2692 0.7858
C 1.7461 -0.4384 0.5657
N 0.6573 0.3465 0.2059
H -2.8031 1.4020 -0.9217
H -1.1083 1.7083 -1.3431
H -1.6405 1.7685 0.3650
H 2.6928 -0.0274 0.8577
H 0.6350 1.3480 0.1786

COc1nc(C(F)(F)F)c[nH]1:

conformer,shape,relative energy (kcal/mol)
1,C1-O2-C3-N4 0°; N4-C5-C6-F7 -60°,0.00
2,C1-O2-C3-N4 -179°; N4-C5-C6-F7 -180°,6.28

16
COc1nc(C(F)(F)F)c[nH]1 conformer 1, 0.00 kcal/mol
C -2.3644 -1.6173 0.0907
O -1.3217 -1.5546 -0.8888
C -0.3667 -0.6767 -0.5985
N -0.2861 0.1054 0.4398
C 0.8926 0.7989 0.2385
C 1.3564 1.8142 1.2153
F 0.4779 2.8103 1.3649
F 2.5139 2.3571 0.8122
F 1.5605 1.2935 2.4293
C 1.5054 0.4262 -0.9156
N 0.6768 -0.5371 -1.4551
H -3.0563 -2.3674 -0.2729
H -2.8526 -0.6503 0.1805
H -1.9545 -1.9026 1.0562
H 2.4159 0.7449 -1.3854
H 0.8028 -1.0444 -2.3110

16
COc1nc(C(F)(F)F)c[nH]1 conformer 2, 6.28 kcal/mol
C 1.2141 -2.4634 1.1836
O 1.5569 -1.4640 0.2374
C 0.6442 -0.5128 0.0292
N 0.8116 0.4624 -0.8148
C -0.3477 1.1977 -0.7126
C -0.5551 2.4168 -1.5347
F -1.7491 2.9642 -1.2623
F -0.5256 2.1543 -2.8437
F 0.3734 3.3476 -1.3025
C -1.2107 0.6648 0.1918
N -0.5578 -0.4539 0.6742
H 2.0545 -3.1462 1.2157
H 0.3209 -3.0079 0.8718
H 1.0656 -2.0305 2.1746
H -2.1869 0.9592 0.5260
H -0.9082 -1.0883 1.3662

COc1nc(O)c[nH]1:

conformer,shape,relative energy (kcal/mol)
1,C1-O2-C3-N4 0°; N4-C5-O6-H12 0°,0.00
2,C1-O2-C3-N4 0°; N4-C5-O6-H12 178°,2.93
3,C1-O2-C3-N4 179°; N4-C5-O6-H12 1°,5.03

14
COc1nc(O)c[nH]1 conformer 1, 0.00 kcal/mol
C 1.4896 -1.8627 0.5775
O 0.7310 -0.8950 1.3033
C 0.0478 -0.0520 0.5285
N 0.0013 -0.0342 -0.7804
C -0.8338 1.0198 -1.0679
O -1.1147 1.3413 -2.3492
C -1.2893 1.6340 0.0551
N -0.6963 0.9117 1.0975
H 0.8323 -2.4796 -0.0309
H 1.9904 -2.4618 1.3291
H 2.2136 -1.3698 -0.0671
H -0.6399 0.7102 -2.8958
H -1.9414 2.4684 0.2181
H -0.7906 1.0695 2.0823

14
COc1nc(O)c[nH]1 conformer 2, 2.93 kcal/mol
C -0.0650 2.2538 1.2012
O -0.9471 1.1457 1.0084
C -0.4263 0.1674 0.2679
N 0.7610 0.1357 -0.2790
C 0.7973 -1.0748 -0.9203
O 1.9296 -1.3932 -1.5907
C -0.3625 -1.7730 -0.7631
N -1.1592 -0.9346 0.0240
H 0.8381 1.9311 1.7135
H -0.6193 2.9623 1.8056
H 0.2067 2.6904 0.2435
H 1.8294 -2.2713 -1.9622
H -0.6984 -2.7296 -1.1139
H -2.0843 -1.1099 0.3652

14
COc1nc(O)c[nH]1 conformer 3, 5.03 kcal/mol
C 1.2588 -2.0875 -0.3813
O -0.0651 -1.6291 -0.5914
C -0.3098 -0.3675 -0.2188
N -1.4800 0.1966 -0.3634
C -1.3113 1.4606 0.1361
O -2.3382 2.3355 0.1440
C -0.0457 1.6742 0.5851
N 0.6034 0.4572 0.3418
H 1.5183 -2.0656 0.6790
H 1.2822 -3.1123 -0.7326
H 1.9744 -1.4942 -0.9537
H -3.0900 1.8682 -0.2301
H 0.4448 2.5177 1.0282
H 1.5581 0.2462 0.5570

COc1nc(S)c[nH]1:

conformer,shape,relative energy (kcal/mol)
1,C1-O2-C3-N4 -2°; N4-C5-S6-H12 -64°,0.00
2,C1-O2-C3-N4 -1°; N4-C5-S6-H12 -178°,1.36
3,C1-O2-C3-N4 -178°; N4-C5-S6-H12 0°,6.44
4,C1-O2-C3-N4 179°; N4-C5-S6-H12 -179°,7.23

14
COc1nc(S)c[nH]1 conformer 1, 0.00 kcal/mol
C 0.0149 2.4786 -0.4158
O 0.9139 1.5442 0.1875
C 0.4881 0.2832 0.1340
N -0.6322 -0.1603 -0.3623
C -0.5784 -1.5322 -0.1472
S -1.8118 -2.6350 -0.7156
C 0.5843 -1.8812 0.4711
N 1.2759 -0.6943 0.6432
H -0.9525 2.4439 0.0788
H 0.4786 3.4497 -0.2895
H -0.1167 2.2452 -1.4695
H -2.8091 -2.1493 0.0335
H 0.9638 -2.8304 0.7983
H 2.1811 -0.5620 1.0533

14
COc1nc(S)c[nH]1 conformer 2, 1.36 kcal/mol
C -0.3998 -2.3599 -1.0319
O -0.4329 -1.7791 0.2744
C -0.1418 -0.4789 0.2897
N 0.1787 0.2756 -0.7266
C 0.3766 1.5276 -0.1697
S 0.8277 2.8353 -1.2443
C 0.1705 1.5067 1.1764
N -0.1677 0.1873 1.4633
H -0.6610 -3.4023 -0.8926
H 0.5941 -2.2642 -1.4622
H -1.1176 -1.8643 -1.6812
H 0.9332 3.7603 -0.2849
H 0.2252 2.2662 1.9327
H -0.3853 -0.2104 2.3570

14
COc1nc(S)c[nH]1 conformer 3, 6.44 kcal/mol
C -0.3025 -2.4397 0.4589
O -1.0281 -1.2392 0.6598
C -0.4371 -0.1201 0.2272
N -0.9643 1.0626 0.3826
C -0.0552 1.9255 -0.1959
S -0.3350 3.6545 -0.2275
C 1.0178 1.2522 -0.6972
N 0.7576 -0.0866 -0.4153
H 0.6585 -2.4076 0.9758
H -0.9088 -3.2321 0.8815
H -0.1502 -2.6338 -0.6049
H -1.5066 3.5586 0.4069
H 1.9074 1.5695 -1.2068
H 1.3466 -0.8637 -0.6450

14
COc1nc(S)c[nH]1 conformer 4, 7.23 kcal/mol
C 2.5467 -0.3390 0.0464
O 1.5833 0.0162 1.0228
C 0.3178 0.0896 0.5965
N -0.6777 0.3846 1.3843
C -1.7861 0.3619 0.5641
S -3.3423 0.7204 1.2831
C -1.4497 0.0508 -0.7191
N -0.0685 -0.1266 -0.6870
H 3.5038 -0.3379 0.5545
H 2.5719 0.3902 -0.7658
H 2.3513 -1.3369 -0.3515
H -4.0435 0.5541 0.1572
H -2.0215 -0.0589 -1.6206
H 0.5146 -0.3686 -1.4647